# Reaction enthalpies from bond strengths, computed (isolated molecules, 298.15 K, bond dissociation enthalpies in kcal/mol, ±0.5 kcal/mol)

O=CCC=CC(=O)O + hydrogen peroxide, OO → water, O + O=C(O)C=CCC(=O)O
Broken: H-C in O=CCC=CC(=O)O 89.7, O-O in hydrogen peroxide, OO 50.1
Formed: H-O in water, O 118.6, C-O in O=C(O)C=CCC(=O)O 109.4
ΔH = 139.8 - 228.0 = -88.2 kcal/mol

O=CCC=CC1CC1 + chloromethane, CCl → methylcyclopropane, CC1CC1 + O=CCC=CCl
Broken: C-C in O=CCC=CC1CC1 110.3, C-Cl in chloromethane, CCl 83.6
Formed: C-C in methylcyclopropane, CC1CC1 98.5, C-Cl in O=CCC=CCl 96.0
ΔH = 193.9 - 194.5 = -0.6 kcal/mol

O=CCC=CC1CCC1 + hydrogen peroxide, OO → hydroxycyclobutane, OC1CCC1 + O=CCC=CO
Broken: C-C in O=CCC=CC1CCC1 102.5, O-O in hydrogen peroxide, OO 50.1
Formed: C-O in hydroxycyclobutane, OC1CCC1 97.7, C-O in O=CCC=CO 111.7
ΔH = 152.6 - 209.4 = -56.8 kcal/mol